Enthalpies of isomers of C8H12O2S (computed, isolated molecules, 298.15 K, machine-learned potential, ±0.9 kJ/mol)

isomer: enthalpy above the lowest of these (kJ/mol)
CSC/C=C/C(=O)CC(C)=O: 0.0
CSC/C=C\C(=O)CC(C)=O: 8.3